## Bond dissociation enthalpy by substituent (calculated, gas phase, 298.15 K, ±0.6 kcal/mol)

substituent: molecule; product; bond dissociation enthalpy (kcal/mol)
mercapto: CC(=O)Nc1c[nH]c2cc(S)ccc12; CC(=O)Nc1c[nH]c2cc(S)c[c]c12 + [H]; 112.3
ethyl: CCc1ccc2c(NC(C)=O)c[nH]c2c1; CCc1c[c]c2c(NC(C)=O)c[nH]c2c1 + [H]; 112.2
chloro: CC(=O)Nc1c[nH]c2cc(Cl)ccc12; CC(=O)Nc1c[nH]c2cc(Cl)c[c]c12 + [H]; 112.6
methylsulfonyl: CC(=O)Nc1c[nH]c2cc(S(C)(=O)=O)ccc12; CC(=O)Nc1c[nH]c2cc(S(C)(=O)=O)c[c]c12 + [H]; 112.9
bromo: CC(=O)Nc1c[nH]c2cc(Br)ccc12; CC(=O)Nc1c[nH]c2cc(Br)c[c]c12 + [H]; 112.6
tert-butyl: CC(=O)Nc1c[nH]c2cc(C(C)(C)C)ccc12; CC(=O)Nc1c[nH]c2cc(C(C)(C)C)c[c]c12 + [H]; 112.1
hydroxymethyl: CC(=O)Nc1c[nH]c2cc(CO)ccc12; CC(=O)Nc1c[nH]c2cc(CO)c[c]c12 + [H]; 112.3
cyclopropyl: CC(=O)Nc1c[nH]c2cc(C3CC3)ccc12; CC(=O)Nc1c[nH]c2cc(C3CC3)c[c]c12 + [H]; 112.2